# Electron affinities of radicals (computed, gas phase, 298.15 K, from a machine-learned potential, ±0.5 kcal/mol)

| radical | anion | electron affinity (kcal/mol) |
| --- | --- | --- |
| [C]#Cc1cscc1N | [C-]#Cc1cscc1N | 73.2 |
| C#Cc1cscc1[NH] | C#Cc1cscc1[NH-] | 36.9 |
| [C]#CC1CCCC(S)O1 | [C-]#CC1CCCC(S)O1 | 77.8 |
| C#CC1CCCC([S])O1 | C#CC1CCCC([S-])O1 | 53.0 |